Calculated conformers (gas phase, atoms numbered as in the SMILES, hydrogens last, ±0.4 kJ/mol)

**C#C[C@H]1CCC[C@@H]([C@@H](C)COC(F)(F)F)CC1**

conformer,shape,energy above the lowest (kJ/mol)
1,C6-C7-C8-C9 68°; C7-C8-C10-O11 58°; C8-C10-O11-C12 -178°; C10-O11-C12-F13 -61°,0.0
2,C6-C7-C8-C9 -174°; C7-C8-C10-O11 -61°; C8-C10-O11-C12 180°; C10-O11-C12-F13 -60°,0.3
3,C6-C7-C8-C9 60°; C7-C8-C10-O11 169°; C8-C10-O11-C12 178°; C10-O11-C12-F13 -180°,1.7
4,C6-C7-C8-C9 77°; C7-C8-C10-O11 171°; C8-C10-O11-C12 174°; C10-O11-C12-F13 58°,2.2
5,C6-C7-C8-C9 60°; C7-C8-C10-O11 50°; C8-C10-O11-C12 97°; C10-O11-C12-F13 -178°,2.7

**C#C[C@H]1CCC[C@@H](CCO)[C@@H](Cl)C1**

conformer,shape,energy above the lowest (kJ/mol)
1,C6-C7-C8-C9 -63°; C7-C8-C9-O10 -56°; C8-C9-O10-H27 -177°,0.0
2,C6-C7-C8-C9 -170°; C7-C8-C9-O10 -71°; C8-C9-O10-H27 -48°,1.0
3,C6-C7-C8-C9 -163°; C7-C8-C9-O10 -81°; C8-C9-O10-H27 80°,1.7
4,C6-C7-C8-C9 -84°; C7-C8-C9-O10 175°; C8-C9-O10-H27 61°,1.9
5,C6-C7-C8-C9 -175°; C7-C8-C9-O10 169°; C8-C9-O10-H27 63°,4.1